Calculated positions (Å) and forces (meV/Å, ±9), one bond to hydrogen stretched or pressed. Atoms in the order of the SMILES, hydrogens last

molecule                           bond    relaxed length (Å)  length (Å)  force on H, away from its neighbour (meV/Å)  energy above the relaxed shape (meV)
COCC[C@@H](CO)c1ccc(OC)cc1         C4–H21  1.091               0.960       6305                                         363
C=C(C)[C@@H]1O[C@H]1c1ccc(C#N)cc1  C8–H22  1.083               0.996       3868                                         153
Fc1ccc(/N=C\C=C\OC(F)(F)F)cc1      C9–H21  1.082               0.952       6729                                         385

COCC[C@@H](CO)c1ccc(OC)cc1

33
positions, forces
C -3.152 -3.517 -1.889 -4 -7 5
O -2.402 -2.352 -1.634 -17 -14 12
C -2.487 -1.954 -0.275 64 -13 -120
C -1.627 -0.726 -0.050 1754 -2668 -5069
C -0.120 -0.990 0.069 46 -64 -118
C 0.443 -1.783 -1.118 26 47 5
O 0.071 -1.262 -2.381 3 -6 18
C 0.611 0.309 0.311 -14 -32 57
C 1.117 0.608 1.570 -6 29 -34
C 1.771 1.812 1.836 10 19 -6
C 1.925 2.742 0.815 -15 -26 13
O 2.541 3.948 0.956 16 6 14
C 3.054 4.254 2.237 -24 -13 -10
C 1.427 2.457 -0.458 18 -1 19
C 0.779 1.260 -0.704 -5 28 -47
H -2.802 -4.351 -1.273 -3 -1 -8
H -4.213 -3.350 -1.684 6 -5 2
H -3.023 -3.767 -2.938 -3 2 -1
H -3.533 -1.734 -0.035 0 7 11
H -2.163 -2.782 0.368 -3 -4 5
H -1.919 -0.299 0.759 -1887 2798 5326
H -1.815 -0.018 -0.860 38 -54 -92
H 0.038 -1.619 0.952 -10 5 6
H 1.532 -1.761 -1.077 -1 -7 -6
H 0.124 -2.825 -1.035 -3 -22 3
H -0.844 -1.537 -2.510 0 1 -1
H 1.004 -0.110 2.372 -2 -16 14
H 2.149 2.002 2.829 0 -2 -4
H 2.260 4.278 2.986 13 -2 -7
H 3.502 5.238 2.154 5 9 -2
H 3.815 3.532 2.541 -5 3 -2
H 1.563 3.190 -1.241 -4 4 -7
H 0.410 1.045 -1.698 4 -3 22

C=C(C)[C@@H]1O[C@H]1c1ccc(C#N)cc1

25
positions, forces
C -3.639 0.666 1.239 10 19 -7
C -2.701 1.092 0.393 -4 -25 4
C -2.605 2.500 -0.114 3 4 30
C -1.650 0.173 -0.111 2 -18 46
O -1.657 -1.170 0.358 9 22 -6
C -0.577 -0.334 0.770 -17 8 -18
C 0.767 -0.667 0.244 41 -59 -86
C 1.900 -0.125 0.849 377 -2171 -2994
C 3.164 -0.393 0.345 -32 -61 -71
C 3.300 -1.219 -0.772 17 16 20
C 4.604 -1.502 -1.296 37 -16 -26
N 5.658 -1.730 -1.720 -42 10 18
C 2.169 -1.775 -1.375 21 6 1
C 0.911 -1.498 -0.867 -47 7 21
H -3.663 -0.364 1.562 2 -6 -3
H -4.393 1.342 1.614 -5 0 0
H -2.677 2.526 -1.202 -2 4 -20
H -1.646 2.946 0.155 -2 -2 -6
H -3.400 3.116 0.299 3 -2 -4
H -1.394 0.270 -1.163 1 0 -16
H -0.624 -0.031 1.811 -3 3 9
H 1.801 0.458 1.650 -380 2266 3112
H 4.044 0.027 0.810 2 4 7
H 2.287 -2.421 -2.233 0 -7 -8
H 0.029 -1.937 -1.314 9 -2 -3

Fc1ccc(/N=C\C=C\OC(F)(F)F)cc1

23
positions, forces
F 3.636 -3.115 -1.093 -3 -2 -3
C 3.043 -2.006 -0.616 -5 13 2
C 2.882 -0.919 -1.456 28 -26 -11
C 2.274 0.227 -0.958 -20 41 23
C 1.828 0.272 0.362 6 -17 -14
N 1.258 1.460 0.880 2 2 5
C -0.007 1.617 0.801 -15 16 -3
C -0.973 0.693 0.221 7 -94 -37
C -2.265 1.018 0.222 2398 -5539 -2453
O -3.190 0.158 -0.321 -21 -104 -56
C -4.478 0.570 -0.271 30 -39 -8
F -5.218 -0.361 -0.828 -14 4 -5
F -4.890 0.761 0.981 11 22 8
F -4.658 1.717 -0.924 10 12 13
C 2.012 -0.834 1.189 3 -3 -7
C 2.619 -1.985 0.699 5 3 2
H 3.234 -0.971 -2.476 -6 -7 5
H 2.148 1.096 -1.588 0 -9 -4
H -0.407 2.543 1.210 6 -3 1
H -0.644 -0.244 -0.203 26 -4 -1
H -2.607 1.830 0.582 -2442 5732 2542
H 1.682 -0.788 2.217 -4 -3 7
H 2.768 -2.853 1.325 -3 2 -4